Calculated tautomers (isolated molecules, 298.15 K, machine-learned potential, ±1.6 kJ/mol)

tautomer A: tautomer B, ΔH (A to B) (kJ/mol), ΔG (A to B) (kJ/mol)
COS(=O)(=O)OCC(=N)O: COS(=O)(=O)OCC(N)=O, -57.0, -57.4
COS(=O)(=O)OC=C(N)O: COS(=O)(=O)OCC(N)=O, -94.5, -97.3
COCCC(C=C(O)O)(OC)OC: COCCC(CC(=O)O)(OC)OC, -92.9, -88.2
C=C(O)ONC=O: CC(=O)ON=CO, -91.3, -94.2
C=C(O)ON=CO: CC(=O)ON=CO, -95.2, -95.2
CC(=O)ONC=O: CC(=O)ON=CO, 10.4, 12.2